## Bonds broken and formed, computed (gas phase, 298.15 K, bond dissociation enthalpies in kJ/mol, ±1.9 kJ/mol)

O=C(O)CC1CC1[SiH3] + hydrogen sulfide (S) -> O=C(O)CS + silylcyclopropane ([SiH3]C1CC1): ΔH 36 kJ/mol
  broken: C-C in O=C(O)CC1CC1[SiH3] 394, S-H in hydrogen sulfide (S) 380
  formed: C-S in O=C(O)CS 287, C-H in silylcyclopropane ([SiH3]C1CC1) 451

formylcyclopropane (O=CC1CC1) + chloromethane (CCl) -> acetylcyclopropane (CC(=O)C1CC1) + hydrogen chloride (Cl): ΔH -62 kJ/mol
  broken: C-H in formylcyclopropane (O=CC1CC1) 375, C-Cl in chloromethane (CCl) 350
  formed: C-C in acetylcyclopropane (CC(=O)C1CC1) 356, H-Cl in hydrogen chloride (Cl) 431